A distorted molecule: calculated positions (Å) and forces (eV/Å, ±0.009); atoms in the order of the SMILES, hydrogens last

C=CCCSC(=O)CCOC

Energy above the relaxed shape: 11.417 eV

{"atoms": ["C", "C", "C", "C", "S", "C", "O", "C", "C", "O", "C", "H", "H", "H", "H", "H", "H", "H", "H", "H", "H", "H", "H", "H", "H"],
 "positions": [[-1.169, -4.55, -2.067], [-1.185, -3.296, -1.949], [-0.221, -2.514, -1.092], [-0.382, -1.803, 0.16], [0.934, -1.038, 1.043], [0.628, 0.49, -0.056], [-0.187, 0.893, -0.628], [1.901, 1.562, 0.408], [1.107, 2.816, 0.524], [0.369, 2.651, 1.844], [-0.263, 4.036, 1.911], [-2.177, -5.039, -2.489], [-0.592, -5.201, -1.986], [-2.099, -2.85, -2.082], [0.191, -1.775, -1.81], [0.85, -3.267, -1.113], [-1.533, -1.423, 0.211], [-0.87, -2.793, 0.843], [2.369, 1.631, -0.224], [2.08, 1.223, 1.301], [0.407, 3.318, -0.221], [1.986, 3.616, 0.847], [0.341, 4.939, 2.144], [-0.981, 4.136, 1.304], [-0.848, 3.905, 2.957]],
 "forces": [[-12.026, 3.083, -3.998], [0.651, 3.842, 4.073], [6.509, -1.401, -4.819], [-7.005, -4.913, 4.078], [-1.511, 0.579, -2.132], [13.858, -2.123, 9.586], [-11.288, 3.193, -7.838], [-20.175, -1.743, 12.88], [1.886, 2.89, 4.055], [-0.073, 3.927, -2.961], [3.268, -3.054, 9.764], [2.123, 1.183, 0.564], [9.841, -9.421, 2.049], [-1.954, 1.401, -0.757], [-0.075, 0.157, 0.037], [-2.884, 1.932, 0.666], [2.931, 0.727, -0.246], [1.855, 2.241, -0.816], [16.328, 1.4, -19.694], [2.134, -1.495, 4.57], [1.202, -1.42, 0.484], [-2.189, -1.247, -1.177], [0.371, -1.006, -0.93], [-4.869, 0.815, -5.356], [1.092, 0.455, -2.084]]}

Bond to hydrogen, length, relaxed length, force on H away from its neighbour:
C1–H12 1.197 1.080 -2.470
C1–H13 0.874 1.083 13.709
C2–H14 1.026 1.084 2.449
C3–H15 1.110 1.091 0.053
C3–H16 1.309 1.091 -3.481
C4–H17 1.213 1.089 -2.563
C4–H18 1.298 1.088 -2.836
C8–H19 0.789 1.092 25.569
C8–H20 0.972 1.089 5.114
C9–H21 1.139 1.094 -1.681
C9–H22 1.232 1.096 -2.681
C11–H23 1.111 1.094 -0.811
C11–H24 0.946 1.094 7.222
C11–H25 1.206 1.086 -2.387